Interaction energies (computed, isolated molecules, molecules kept rigid in the shapes that they have in contact, zero with the same shapes far apart, ±0.004 eV)

**C=CCC[P@@H]S and CN(C)C (trimethylamine), S···N**

distance (Å): interaction energy (eV)
- 2.92: -0.151
- 3.12: -0.286
- 3.32: -0.317
- 3.52: -0.299
- 3.72: -0.262
- 4.02: -0.199
- 4.32: -0.146
- 4.82: -0.085
- 5.32: -0.050
- 6.32: -0.019
- 7.32: -0.008
- 9.32: -0.002

**O=C1CCCN1 and c1ccccc1 (benzene), N···C**

- 3.00: -0.115
- 3.20: -0.208
- 3.40: -0.229
- 3.60: -0.217
- 3.80: -0.191
- 4.10: -0.148
- 4.40: -0.111
- 4.90: -0.066
- 5.40: -0.038
- 6.40: -0.013
- 7.40: -0.004
- 9.40: 0.000

**CC(C)/C=N/N and Cl (hydrogen chloride), N···H**

- 1.36: -0.160
- 1.56: -0.366
- 1.76: -0.411
- 1.96: -0.386
- 2.16: -0.335
- 2.46: -0.254
- 2.76: -0.185
- 3.26: -0.108
- 3.76: -0.065
- 4.76: -0.028
- 5.76: -0.014
- 7.76: -0.005

**C[S@@](=O)CCl and FC(F)F (fluoroform), O···C**

- 2.60: -0.128
- 2.80: -0.248
- 3.00: -0.275
- 3.20: -0.260
- 3.40: -0.230
- 3.70: -0.180
- 4.00: -0.137
- 4.50: -0.087
- 5.00: -0.057
- 6.00: -0.026
- 7.00: -0.014
- 9.00: -0.005